# Bond dissociation enthalpy by substituent (computed, gas phase, 298.15 K, ±0.03 eV)

substituent	molecule	product	bond dissociation enthalpy (eV)
methyl	CCC(=O)c1cccc(Cl)c1	CCC(=O)c1c[c]cc(Cl)c1 + [H]	4.896
aminomethyl	NCCC(=O)c1cccc(Cl)c1	NCCC(=O)c1c[c]cc(Cl)c1 + [H]	4.896
H	CC(=O)c1cccc(Cl)c1	CC(=O)c1c[c]cc(Cl)c1 + [H]	4.897
vinyl	C=CCC(=O)c1cccc(Cl)c1	C=CCC(=O)c1c[c]cc(Cl)c1 + [H]	4.897
hydroxymethyl	O=C(CCO)c1cccc(Cl)c1	O=C(CCO)c1c[c]cc(Cl)c1 + [H]	4.901
carbamoyl	NC(=O)CC(=O)c1cccc(Cl)c1	NC(=O)CC(=O)c1c[c]cc(Cl)c1 + [H]	4.915
methylsulfonyl	CS(=O)(=O)CC(=O)c1cccc(Cl)c1	CS(=O)(=O)CC(=O)c1c[c]cc(Cl)c1 + [H]	4.919
cyano	N#CCC(=O)c1cccc(Cl)c1	N#CCC(=O)c1c[c]cc(Cl)c1 + [H]	4.919